Vibrations, computed (gas phase, harmonic):

NC(=O)[C@H]1C[C@@H](O)CCC1=O, C7H11NO3

Harmonic vibrations (cm^-1): 64, 75, 177, 183, 206, 261, 352, 387, 401, 426, 451, 483, 509, 565, 586, 612, 646, 693, 710, 778, 818, 862, 900, 964, 980, 1042, 1076, 1110, 1114, 1130, 1166, 1186, 1220, 1258, 1282, 1294, 1324, 1346, 1357, 1372, 1395, 1396, 1468, 1476, 1486, 1506, 1632, 1750, 1762, 3032, 3045, 3048, 3060, 3067, 3112, 3114, 3123, 3567, 3703, 3710
Zero-point energy: 5.010 eV
Entropy at 298.15 K (vibrations below 60 cm^-1 counted as 60): 409.6 J/(mol K)
Rotational constants (GHz): 1.489, 1.151, 0.785

NC(=O)[C@H]1CCC(=O)[C@H](C(=O)O)C1, C8H11NO4

Harmonic vibrations (cm^-1): 16, 42, 72, 94, 174, 209, 219, 268, 293, 328, 351, 408, 425, 430, 514, 561, 580, 618, 643, 702, 717, 746, 782, 840, 859, 885, 910, 949, 971, 1016, 1062, 1085, 1100, 1112, 1159, 1165, 1219, 1251, 1283, 1292, 1297, 1332, 1343, 1351, 1386, 1397, 1426, 1477, 1479, 1488, 1508, 1632, 1741, 1756, 1826, 3026, 3040, 3047, 3053, 3058, 3117, 3118, 3130, 3414, 3610, 3748
Zero-point energy: 5.279 eV
Entropy at 298.15 K (vibrations below 60 cm^-1 counted as 60): 456.0 J/(mol K)
Rotational constants (GHz): 1.210, 0.644, 0.481

NC(=O)[C@H]1CCC(=O)[C@@H](C(=O)O)C1, C8H11NO4

Harmonic vibrations (cm^-1): 20, 40, 88, 104, 138, 166, 232, 256, 274, 304, 336, 343, 405, 450, 499, 572, 578, 627, 654, 711, 727, 777, 789, 848, 866, 869, 918, 948, 999, 1015, 1068, 1085, 1098, 1112, 1135, 1173, 1228, 1265, 1276, 1286, 1294, 1311, 1346, 1368, 1378, 1398, 1432, 1470, 1481, 1499, 1513, 1630, 1750, 1769, 1830, 3019, 3032, 3038, 3051, 3061, 3110, 3116, 3128, 3451, 3606, 3746
Zero-point energy: 5.276 eV
Entropy at 298.15 K (vibrations below 60 cm^-1 counted as 60): 460.4 J/(mol K)
Rotational constants (GHz): 1.291, 0.523, 0.415